# Computed conformers (gas phase, atoms numbered as in the SMILES, hydrogens last, machine-learned potential, ±0.1 kcal/mol)

## NC(=O)[C@H]1C=C[C@H](CCl)C=C1

| conformer | shape | ΔE (kcal/mol) |
| --- | --- | --- |
| 1 | H12-N1-C2-O3 174°; N1-C2-C4-C5 -27°; C6-C7-C8-Cl9 65° | 0.00 |
| 2 | H12-N1-C2-O3 173°; N1-C2-C4-C5 -27°; C6-C7-C8-Cl9 -62° | 0.79 |
| 3 | H12-N1-C2-O3 176°; N1-C2-C4-C5 76°; C6-C7-C8-Cl9 64° | 2.26 |
| 4 | H12-N1-C2-O3 -2°; N1-C2-C4-C5 76°; C6-C7-C8-Cl9 -63° | 2.66 |

## NC(=O)[C@H]1C=C[C@H](Cl)C=C1

| conformer | shape | ΔE (kcal/mol) |
| --- | --- | --- |
| 1 | H11-N1-C2-O3 173°; N1-C2-C4-C5 -26° | 0.00 |
| 2 | H11-N1-C2-O3 178°; N1-C2-C4-C5 159° | 1.89 |

## NC(=O)[C@H]1C=C[C@@H](F)C=C1

| conformer | shape | ΔE (kcal/mol) |
| --- | --- | --- |
| 1 | H11-N1-C2-O3 8°; N1-C2-C4-C5 -38° | 0.00 |
| 2 | H11-N1-C2-O3 169°; N1-C2-C4-C5 166° | 3.03 |

## NC(=O)[C@H]1C=C[C@@H](c2ccc(F)cc2)C=C1

| conformer | shape | ΔE (kcal/mol) |
| --- | --- | --- |
| 1 | H17-N1-C2-O3 -4°; N1-C2-C4-C5 -29°; C6-C7-C8-C9 79° | 0.00 |
| 2 | H17-N1-C2-O3 176°; N1-C2-C4-C5 138°; C6-C7-C8-C9 -124° | 0.92 |

## NC(=O)[C@H]1C=C[C@H](c2ccc(F)cc2)C=C1

| conformer | shape | ΔE (kcal/mol) |
| --- | --- | --- |
| 1 | H17-N1-C2-O3 -173°; N1-C2-C4-C5 -98°; C6-C7-C8-C9 -59° | 0.00 |
| 2 | H17-N1-C2-O3 -2°; N1-C2-C4-C5 82°; C6-C7-C8-C9 119° | 2.36 |

## NC(=O)[C@H]1C=C[C@@H](c2ccccc2)C=C1

| conformer | shape | ΔE (kcal/mol) |
| --- | --- | --- |
| 1 | H16-N1-C2-O3 -179°; N1-C2-C4-C5 -96°; C6-C7-C8-C9 -140° | 0.00 |
| 2 | H16-N1-C2-O3 -179°; N1-C2-C4-C5 105°; C6-C7-C8-C9 65° | 1.49 |